**Conformers, computed (gas phase, atoms numbered as in the SMILES, hydrogens last, ±0.4 kJ/mol)**

**CCOc1cncc(C(C)(C)CS(C)(=O)=O)c1**

{"conformer": "1", "shape": "C1-C2-O3-C4 178°; C2-O3-C4-C5 -176°; C7-C8-C9-C10 -43°; C8-C9-C12-S13 53°; C9-C12-S13-C14 -83°", "energy_above_the_lowest_kj_per_mol": 0.0}
{"conformer": "2", "shape": "C1-C2-O3-C4 75°; C2-O3-C4-C5 -173°; C7-C8-C9-C10 -44°; C8-C9-C12-S13 53°; C9-C12-S13-C14 -83°", "energy_above_the_lowest_kj_per_mol": 1.1}
{"conformer": "3", "shape": "C1-C2-O3-C4 -179°; C2-O3-C4-C5 0°; C7-C8-C9-C10 172°; C8-C9-C12-S13 -56°; C9-C12-S13-C14 79°", "energy_above_the_lowest_kj_per_mol": 2.6}
{"conformer": "4", "shape": "C1-C2-O3-C4 -180°; C2-O3-C4-C5 -1°; C7-C8-C9-C10 11°; C8-C9-C12-S13 60°; C9-C12-S13-C14 -74°", "energy_above_the_lowest_kj_per_mol": 5.3}

**C/N=C(/CS)B(O)O**

{"conformer": "1", "shape": "N2-C3-C4-S5 106°; C3-C4-S5-H14 -58°; N2-C3-B6-O7 52°; C3-B6-O7-H15 178°; C3-B6-O8-H16 2°", "energy_above_the_lowest_kj_per_mol": 0.0}
{"conformer": "2", "shape": "N2-C3-C4-S5 103°; C3-C4-S5-H14 147°; N2-C3-B6-O7 -134°; C3-B6-O7-H15 2°; C3-B6-O8-H16 178°", "energy_above_the_lowest_kj_per_mol": 7.9}
{"conformer": "3", "shape": "N2-C3-C4-S5 105°; C3-C4-S5-H14 -59°; N2-C3-B6-O7 55°; C3-B6-O7-H15 -2°; C3-B6-O8-H16 1°", "energy_above_the_lowest_kj_per_mol": 8.7}